Bond lengths and angles of CC(=O)[C@]1(CN)C[C@@H](/C=N/c2ccc[nH]2)[C@H](/C(S)=N\O)[C@H]1B(O)O, calculated (gas phase, atoms numbered as in the SMILES, hydrogens last)

bond	length (Å)
C1-C2	1.510
C2=O3	1.212
C2-C4	1.530
C4-C5	1.532
C5-N6	1.462
C4-C7	1.536
C7-C8	1.526
C8-C9	1.489
C9=N10	1.275
N10-C11	1.389
C11:C12	1.383
C12:C13	1.417
C13:C14	1.377
C14:N15	1.364
C8-C16	1.538
C16-C17	1.500
C17-S18	1.761
C17=N19	1.281
N19-O20	1.425
C16-C21	1.545
C21-B22	1.592
B22-O23	1.376
B22-O24	1.359
C21-C4	1.575
N15:C11	1.368

angle	value (degrees)
C1-C2-O3	120.8
C1-C2-C4	117.5
O3-C2-C4	121.6
C2-C4-C5	110.3
C2-C4-C7	110.0
C2-C4-C21	107.6
C5-C4-C7	111.1
C5-C4-C21	112.5
C7-C4-C21	105.2
C4-C5-N6	109.5
C4-C7-C8	105.4
C7-C8-C9	113.8
C7-C8-C16	100.8
C9-C8-C16	112.5